**Bond dissociation enthalpy by substituent (computed, gas phase, 298.15 K, from a machine-learned potential, ±0.6 kcal/mol)**

substituent,molecule,product,bond dissociation enthalpy (kcal/mol)
vinyl,C=Cc1cnc(OC(C)=O)nc1,C=Cc1[c]nc(OC(C)=O)nc1 + [H],106.5
methylthio,CSc1cnc(OC(C)=O)nc1,CSc1[c]nc(OC(C)=O)nc1 + [H],106.7
methyl,CC(=O)Oc1ncc(C)cn1,CC(=O)Oc1n[c]c(C)cn1 + [H],107.1
aminomethyl,CC(=O)Oc1ncc(CN)cn1,CC(=O)Oc1n[c]c(CN)cn1 + [H],107.2
phenyl,CC(=O)Oc1ncc(-c2ccccc2)cn1,CC(=O)Oc1n[c]c(-c2ccccc2)cn1 + [H],107.3
benzyl,CC(=O)Oc1ncc(Cc2ccccc2)cn1,CC(=O)Oc1n[c]c(Cc2ccccc2)cn1 + [H],107.3
methoxycarbonyl,COC(=O)c1cnc(OC(C)=O)nc1,COC(=O)c1[c]nc(OC(C)=O)nc1 + [H],108.6
chloro,CC(=O)Oc1ncc(Cl)cn1,CC(=O)Oc1n[c]c(Cl)cn1 + [H],108.9